Bonds broken and formed (calculated, isolated molecules, 298.15 K, bond dissociation enthalpies in kJ/mol, from a machine-learned potential, ±2 kJ/mol):

COC(=S)C[SiH3] + Br -> [SiH3]CC(=S)Br + CO; broken C-O in COC(=S)C[SiH3] 395.6, Br-H in Br 364.7; formed C-Br in [SiH3]CC(=S)Br 266.5, O-H in CO 438.1; ΔH 760.3 - 704.6 = 55.7 kJ/mol

COC(=S)Cc1ccc(C(F)(F)F)cc1 + O -> CO + OC(=S)Cc1ccc(C(F)(F)F)cc1; broken C-O in COC(=S)Cc1ccc(C(F)(F)F)cc1 266.5, O-H in O 496.4; formed C-O in CO 384.1, O-H in OC(=S)Cc1ccc(C(F)(F)F)cc1 354.8; ΔH 762.9 - 738.9 = 24.0 kJ/mol

COC(=S)Cc1ccc(N)cc1 + N -> NCOC(=S)Cc1ccc(N)cc1 + [H][H]; broken C-H in COC(=S)Cc1ccc(N)cc1 415.8, N-H in N 448.6; formed C-N in NCOC(=S)Cc1ccc(N)cc1 386.2, H-H in [H][H] 435.4; ΔH 864.4 - 821.6 = 42.8 kJ/mol